Computed positions (pm), relaxed molecules. Atoms in the order of the SMILES, hydrogens last

C#CCCBCc1ccccc1

Angles: C1–C2–C3 178°, C2–C3–C4 112°, C3–C4–B5 118°, C4–B5–C6 125°, B5–C6–C7 100°, C6–C7–C8 121°, C6–C7–C12 121°, C8–C7–C12 118°, C7–C8–C9 121°, C8–C9–C10 120°, C9–C10–C11 119°, C10–C11–C12 120°, C7–C12–C11 121°

{"atoms": ["C", "C", "C", "C", "B", "C", "C", "C", "C", "C", "C", "C", "H", "H", "H", "H", "H", "H", "H", "H", "H", "H", "H", "H", "H"],
 "positions": [[-33.2, -410.0, -111.7], [-91.0, -304.2, -111.7], [-161.2, -176.1, -106.8], [-181.1, -126.6, 37.0], [-54.0, -92.7, 121.9], [91.7, -79.9, 65.0], [96.4, 68.8, 35.8], [82.0, 117.1, -94.5], [81.6, 253.7, -120.3], [94.7, 344.8, -16.0], [108.7, 297.9, 114.2], [109.1, 161.3, 139.8], [17.5, -503.3, -112.8], [-104.7, -102.5, -164.1], [-257.4, -187.3, -157.0], [-240.5, -199.5, 93.0], [-243.3, -36.2, 36.1], [-71.6, -63.5, 236.6], [109.4, -136.6, -26.2], [168.0, -105.4, 138.4], [73.3, 47.0, -176.5], [71.6, 289.1, -222.0], [94.4, 451.0, -35.9], [119.4, 367.8, 196.1], [120.1, 125.4, 241.2]]}

C[S@@](=O)C/C=C/c1ccc(F)cc1

Angles: C1–S2–O3 107°, C1–S2–C4 97°, O3–S2–C4 106°, S2–C4–C5 112°, C4–C5–C6 123°, C5–C6–C7 126°, C6–C7–C8 123°, C6–C7–C13 119°, C8–C7–C13 118°, C7–C8–C9 121°, C8–C9–C10 119°, C9–C10–F11 119°, C9–C10–C12 122°, F11–C10–C12 119°, C10–C12–C13 118°, C7–C13–C12 121°

C5=C6 E: C4 and C7 on opposite sides

{"atoms": ["C", "S", "O", "C", "C", "C", "C", "C", "C", "C", "F", "C", "C", "H", "H", "H", "H", "H", "H", "H", "H", "H", "H", "H"],
 "positions": [[41.2, -47.8, -338.0], [-104.2, -152.8, -331.3], [-61.6, -280.8, -269.7], [-193.4, -60.1, -201.4], [-119.7, -60.8, -72.5], [-73.1, 50.0, -13.6], [4.3, 55.1, 110.9], [67.0, -57.7, 165.2], [138.7, -49.6, 283.5], [147.9, 72.8, 347.5], [217.5, 81.1, 461.9], [88.5, 186.9, 297.0], [17.1, 176.9, 178.2], [12.3, 51.1, -373.2], [109.1, -94.3, -408.9], [86.6, -42.7, -239.3], [-211.2, 40.6, -239.6], [-288.6, -112.7, -194.1], [-101.9, -158.5, -29.2], [-94.8, 146.1, -59.2], [61.5, -152.6, 113.7], [187.9, -135.9, 325.9], [98.5, 280.7, 349.6], [-29.9, 265.2, 137.1]]}

C[C@@H]1O[C@H]1P(C)C

Angles: C1–C2–O3 116°, C1–C2–C4 122°, O3–C2–C4 60°, C2–O3–C4 61°, C2–C4–O3 59°, C2–C4–P5 125°, O3–C4–P5 119°, C4–P5–C6 100°, C4–P5–C7 97°, C6–P5–C7 99°

{"atoms": ["C", "C", "O", "C", "P", "C", "C", "H", "H", "H", "H", "H", "H", "H", "H", "H", "H", "H"],
 "positions": [[77.0, -278.4, -16.5], [13.3, -146.6, 14.9], [-49.1, -78.7, -94.4], [68.5, -20.4, -34.6], [55.1, 140.1, 52.6], [-107.1, 118.5, 135.5], [0.5, 240.2, -91.5], [132.9, -272.0, -109.6], [144.9, -307.6, 63.6], [1.1, -355.9, -26.8], [-45.4, -143.1, 106.2], [156.5, -28.4, -98.0], [-179.6, 70.9, 69.4], [-143.6, 217.1, 163.7], [-95.9, 60.0, 226.6], [-84.6, 194.1, -141.5], [-27.0, 340.0, -57.6], [82.6, 250.2, -162.4]]}

NCCC(=O)OC(=O)CCc1ccccc1

Angles: N1–C2–C3 109°, C2–C3–C4 110°, C3–C4–O5 127°, C3–C4–O6 110°, O5–C4–O6 123°, C4–O6–C7 120°, O6–C7–O8 118°, O6–C7–C9 117°, O8–C7–C9 124°, C7–C9–C10 110°, C9–C10–C11 112°, C10–C11–C12 121°, C10–C11–C16 120°, C12–C11–C16 118°, C11–C12–C13 121°, C12–C13–C14 120°, C13–C14–C15 120°, C14–C15–C16 120°, C11–C16–C15 121°

{"atoms": ["N", "C", "C", "C", "O", "O", "C", "O", "C", "C", "C", "C", "C", "C", "C", "C", "H", "H", "H", "H", "H", "H", "H", "H", "H", "H", "H", "H", "H", "H", "H"],
 "positions": [[-178.9, -79.9, -37.2], [-235.3, 51.5, -67.3], [-218.7, 79.1, -216.4], [-76.1, 55.0, -256.6], [-36.9, -18.8, -342.3], [8.0, 133.5, -182.3], [141.2, 97.7, -167.1], [222.4, 185.0, -162.5], [171.3, -47.9, -141.9], [244.0, -63.3, -7.4], [150.9, -40.6, 108.6], [116.6, 88.5, 149.1], [24.2, 108.9, 251.1], [-34.5, 0.2, 315.2], [0.4, -128.9, 277.0], [92.1, -148.8, 174.3], [-161.6, -90.2, 61.9], [-241.9, -153.7, -65.4], [-178.8, 125.3, -10.8], [-340.7, 62.3, -40.3], [-245.4, 182.5, -239.1], [-280.8, 13.0, -276.5], [80.5, -107.4, -142.8], [235.6, -81.3, -223.4], [284.7, -164.2, -1.9], [327.6, 6.5, -4.1], [162.6, 173.7, 100.5], [-1.1, 209.6, 281.2], [-105.6, 16.1, 395.0], [-43.5, -214.1, 327.3], [118.2, -249.5, 144.3]]}

OB(O)C1=CC1

Angles: O1–B2–O3 125°, O1–B2–C4 118°, O3–B2–C4 118°, B2–C4–C5 150°, B2–C4–C6 147°, C5–C4–C6 63°, C4–C5–C6 66°, C4–C6–C5 51°

{"atoms": ["O", "B", "O", "C", "C", "C", "H", "H", "H", "H", "H"],
 "positions": [[94.2, 165.9, 104.0], [-1.6, 105.9, 27.4], [-110.6, 169.5, -24.2], [14.5, -44.3, -2.5], [77.4, -156.9, 15.7], [-39.7, -165.7, -76.5], [80.5, 259.2, 120.4], [-117.1, 262.8, -3.4], [156.8, -210.6, 64.1], [-22.8, -173.8, -183.3], [-131.5, -212.0, -41.9]]}

CC(C)[C@@H]1CCC=C[C@H]1C=O

Angles: C1–C2–C3 110°, C1–C2–C4 111°, C3–C2–C4 113°, C2–C4–C5 114°, C2–C4–C9 112°, C5–C4–C9 109°, C4–C5–C6 111°, C5–C6–C7 111°, C6–C7–C8 123°, C7–C8–C9 124°, C4–C9–C8 112°, C4–C9–C10 109°, C8–C9–C10 108°, C9–C10–O11 125°

{"atoms": ["C", "C", "C", "C", "C", "C", "C", "C", "C", "C", "O", "H", "H", "H", "H", "H", "H", "H", "H", "H", "H", "H", "H", "H", "H", "H", "H"],
 "positions": [[10.3, -64.4, -257.7], [83.2, -22.0, -130.6], [149.4, 114.0, -150.6], [-10.5, -26.4, -8.7], [-113.2, 86.5, -4.6], [-217.0, 60.7, 103.8], [-151.7, 23.3, 233.5], [-23.8, -13.4, 242.7], [67.5, -29.2, 123.5], [138.9, -161.4, 137.0], [257.7, -174.4, 153.8], [79.1, -67.7, -342.1], [-69.2, 5.8, -283.1], [-34.3, -163.3, -246.4], [162.8, -95.0, -112.6], [202.3, 147.7, -61.5], [75.6, 189.9, -176.9], [221.8, 108.7, -231.9], [-66.4, -120.8, -14.3], [-62.1, 180.7, 16.6], [-162.1, 97.4, -101.4], [-285.1, -19.1, 72.6], [-279.0, 149.3, 118.7], [-211.2, 29.4, 323.7], [18.9, -34.9, 340.0], [144.4, 48.5, 125.1], [72.8, -250.1, 131.3]]}

CP(C)[C@@](N)(O)Cc1ccco1

Angles: C1–P2–C3 99°, C1–P2–C4 100°, C3–P2–C4 99°, P2–C4–N5 113°, P2–C4–O6 107°, P2–C4–C7 111°, N5–C4–O6 109°, N5–C4–C7 108°, O6–C4–C7 110°, C4–C7–C8 114°, C7–C8–C9 133°, C7–C8–O12 117°, C9–C8–O12 110°, C8–C9–C10 107°, C9–C10–C11 106°, C10–C11–O12 111°, C8–O12–C11 107°

{"atoms": ["C", "P", "C", "C", "N", "O", "C", "C", "C", "C", "C", "O", "H", "H", "H", "H", "H", "H", "H", "H", "H", "H", "H", "H", "H", "H"],
 "positions": [[-130.2, -47.7, 185.6], [41.2, -60.7, 120.8], [133.9, -14.7, 272.6], [54.5, 102.1, 27.2], [32.3, 216.8, 110.5], [187.9, 108.6, -24.8], [-47.5, 107.2, -87.3], [-49.2, -14.0, -172.9], [-144.4, -106.0, -202.0], [-83.1, -202.7, -288.3], [44.7, -162.2, -305.0], [67.7, -46.8, -236.0], [-150.6, 52.7, 222.9], [-201.7, -73.3, 107.6], [-142.2, -119.7, 266.6], [86.3, 66.4, 327.7], [235.5, 13.7, 245.3], [139.7, -102.1, 337.3], [106.9, 224.2, 178.4], [36.9, 300.5, 53.4], [198.3, 37.7, -89.4], [-23.7, 195.7, -147.3], [-147.1, 120.8, -45.4], [-245.9, -105.3, -165.9], [-128.3, -290.1, -331.5], [128.2, -201.1, -360.4]]}

[N-]=[N+]=NCc1cccs1

Angles: N1–N2–N3 174°, N2–N3–C4 113°, N3–C4–C5 113°, C4–C5–C6 127°, C4–C5–S9 122°, C6–C5–S9 111°, C5–C6–C7 113°, C6–C7–C8 112°, C7–C8–S9 112°, C5–S9–C8 92°

{"atoms": ["N", "N", "N", "C", "C", "C", "C", "C", "S", "H", "H", "H", "H", "H"],
 "positions": [[260.7, 48.5, 175.1], [223.4, 100.1, 81.2], [194.2, 157.5, -24.0], [48.0, 163.1, -48.9], [-18.4, 29.7, -42.2], [-92.9, -20.4, 61.0], [-136.5, -153.7, 38.3], [-93.5, -202.3, -81.9], [-0.4, -86.9, -167.3], [38.7, 208.0, -147.4], [0.8, 229.8, 23.4], [-115.8, 36.8, 149.8], [-196.6, -210.7, 107.4], [-111.5, -299.4, -124.6]]}